# Bond strengths, computed (gas phase, 298.15 K, ±2 kJ/mol)

## CCC1CCC=C1CC(=O)O

bond,radicals formed,bond dissociation enthalpy (kJ/mol)
C-C,[CH3] + [CH2]C1CCC=C1CC(=O)O,374
C-C,[CH2]C + O=C(O)CC1=CCC[CH]1,314
C-C,CCC1[C]=CCC1 + [CH2]C(=O)O,424
C-C,[CH2]C1=CCCC1CC + O=[C]O,327
C-O,CCC1CCC=C1C[C]=O + [OH],455
C-H,[CH2]CC1CCC=C1CC(=O)O + [H],425
C-H,C[CH]C1CCC=C1CC(=O)O + [H],413
C-H,CC[C]1CCC=C1CC(=O)O + [H],350
C-H,CCC1[CH]CC=C1CC(=O)O + [H],408
C-H,CCC1C[CH]C=C1CC(=O)O + [H],355
C-H,CCC1CC[C]=C1CC(=O)O + [H],476
C-H,CCC1CCC=C1[CH]C(=O)O + [H],342
O-H,CCC1CCC=C1CC([O])=O + [H],457

## CCC1CCC=C1CC(C)=O

bond,radicals formed,bond dissociation enthalpy (kJ/mol)
C-C,[CH3] + [CH2]C1CCC=C1CC(C)=O,376
C-C,[CH2]C + CC(=O)CC1=CCC[CH]1,312
C-C,CCC1[C]=CCC1 + [CH2]C(C)=O,417
C-C,[CH2]C1=CCCC1CC + C[C]=O,290
C-C,CCC1CCC=C1C[C]=O + [CH3],353
C-H,[CH2]CC1CCC=C1CC(C)=O + [H],425
C-H,C[CH]C1CCC=C1CC(C)=O + [H],413
C-H,CC[C]1CCC=C1CC(C)=O + [H],348
C-H,CCC1[CH]CC=C1CC(C)=O + [H],409
C-H,CCC1C[CH]C=C1CC(C)=O + [H],354
C-H,CCC1CC[C]=C1CC(C)=O + [H],476
C-H,CCC1CCC=C1[CH]C(C)=O + [H],338
C-H,[CH2]C(=O)CC1=CCCC1CC + [H],402

## CCC1CCC=C1N(C)C

bond,radicals formed,bond dissociation enthalpy (kJ/mol)
C-C,[CH3] + [CH2]C1CCC=C1N(C)C,376
C-C,[CH2]C + CN(C)C1=CCC[CH]1,315
C-N,CCC1[C]=CCC1 + C[N]C,413
C-N,CCC1CCC=C1[N]C + [CH3],282
C-H,[CH2]CC1CCC=C1N(C)C + [H],423
C-H,C[CH]C1CCC=C1N(C)C + [H],413
C-H,CC[C]1CCC=C1N(C)C + [H],361
C-H,CCC1[CH]CC=C1N(C)C + [H],405
C-H,CCC1C[CH]C=C1N(C)C + [H],350
C-H,CCC1CC[C]=C1N(C)C + [H],477
C-H,[CH2]N(C)C1=CCCC1CC + [H],379

## CN(C)C1=CCCC1F

bond,radicals formed,bond dissociation enthalpy (kJ/mol)
C-N,[CH3] + C[N]C1=CCCC1F,292
C-N,C[N]C + FC1[C]=CCC1,420
C-F,CN(C)C1=CCC[CH]1 + [F],426
C-H,[CH2]N(C)C1=CCCC1F + [H],382
C-H,CN(C)C1=[C]CCC1F + [H],479
C-H,CN(C)C1=C[CH]CC1F + [H],350
C-H,CN(C)C1=CC[CH]C1F + [H],412
C-H,CN(C)C1=CCC[C]1F + [H],379

## COC(=O)C1=CCCC1

bond,radicals formed,bond dissociation enthalpy (kJ/mol)
C-O,[CH3] + [O]C(=O)C1=CCCC1,365
C-O,C[O] + O=[C]C1=CCCC1,416
C-C,CO[C]=O + [C]1=CCCC1,459
C-H,[CH2]OC(=O)C1=CCCC1 + [H],414
C-H,COC(=O)C1=[C]CCC1 + [H],480
C-H,COC(=O)C1=C[CH]CC1 + [H],339
C-H,COC(=O)C1=CC[CH]C1 + [H],405
C-H,COC(=O)C1=CCC[CH]1 + [H],360

## COC(=O)C1=CCCC1[N+](=O)[O-]

bond,radicals formed,bond dissociation enthalpy (kJ/mol)
C-O,[CH3] + [O]C(=O)C1=CCCC1[N+](=O)[O-],375
C-O,C[O] + O=[C]C1=CCCC1[N+](=O)[O-],423
C-C,CO[C]=O + O=[N+]([O-])C1[C]=CCC1,463
C-H,[CH2]OC(=O)C1=CCCC1[N+](=O)[O-] + [H],416
C-H,COC(=O)C1=[C]CCC1[N+](=O)[O-] + [H],484
C-H,COC(=O)C1=C[CH]CC1[N+](=O)[O-] + [H],347
C-H,COC(=O)C1=CC[CH]C1[N+](=O)[O-] + [H],410
C-H,COC(=O)C1=CCC[C]1[N+](=O)[O-] + [H],370
C-N,COC(=O)C1=CCC[CH]1 + O=[N+][O-],202

## COC(=O)C1C=CCC1

bond,radicals formed,bond dissociation enthalpy (kJ/mol)
C-O,[CH3] + [O]C(=O)C1C=CCC1,367
C-O,C[O] + O=[C]C1C=CCC1,419
C-C,CO[C]=O + [CH]1C=CCC1,326
C-H,[CH2]OC(=O)C1C=CCC1 + [H],416
C-H,COC(=O)[C]1C=CCC1 + [H],329
C-H,COC(=O)C1[C]=CCC1 + [H],481
C-H,COC(=O)C1C=[C]CC1 + [H],476
C-H,COC(=O)C1C=C[CH]C1 + [H],354
C-H,COC(=O)C1[CH]CC=C1 + [H],412

## COC(=O)C1CCC=C1C

bond,radicals formed,bond dissociation enthalpy (kJ/mol)
C-O,[CH3] + CC1=CCCC1C([O])=O,365
C-O,C[O] + CC1=CCCC1[C]=O,418
C-C,CO[C]=O + CC1=CCC[CH]1,331
C-C,COC(=O)C1[C]=CCC1 + [CH3],448
C-H,[CH2]OC(=O)C1CCC=C1C + [H],415
C-H,COC(=O)[C]1CCC=C1C + [H],331
C-H,COC(=O)C1[CH]CC=C1C + [H],409
C-H,COC(=O)C1C[CH]C=C1C + [H],355
C-H,COC(=O)C1CC[C]=C1C + [H],477
C-H,[CH2]C1=CCCC1C(=O)OC + [H],366